# Geometry, calculated (isolated molecules, Å, at the energy minimum)

## CN[C@H]1CS[C@H]2CCO[C@H](S(C)(=O)=O)[C@H]2C1, C10H19NO3S2

Rotational constants (GHz): 0.794, 0.263, 0.244

35
CN[C@H]1CS[C@H]2CCO[C@H](S(C)(=O)=O)[C@H]2C1
C -0.4698 -1.8957 1.0479
N -1.5219 2.8810 1.1171
H -0.3413 1.7686 3.2870
C -0.5305 1.0391 -0.0905
H -1.4023 -1.3569 1.2207
H -1.3817 0.5943 2.4848
H -1.6447 3.2268 0.1742
H 1.6264 -1.5135 0.8765
C -0.5613 -2.6713 -0.2510
H -0.5228 1.6628 -0.9897
H -2.1331 4.7417 1.8275
H 0.3151 -3.3102 -0.3725
H -0.3751 4.5103 1.9036
H -0.3317 -2.5913 1.8759
H -1.5062 0.5477 -0.0561
H 0.5644 2.4668 1.0836
S 1.8590 -1.5031 -2.1645
H 1.5360 0.5235 -0.3651
O 2.4131 -2.4561 -1.2409
H 2.2073 -2.7909 -4.0454
H -0.0133 -0.1506 -2.2995
C 0.7093 -0.9320 0.9832
C -0.4332 1.1282 2.4108
C -0.4045 1.9449 1.1263
H -1.4438 3.6913 3.0509
H 0.8085 -1.7024 -4.2669
C 0.5862 -0.0003 -0.2300
C -1.3473 4.0138 2.0159
O -0.6798 -1.7958 -1.3831
O 2.6512 -0.3861 -2.5949
C 0.3145 -0.8182 -1.4999
H 0.6404 -3.1869 -3.2744
C 1.3060 -2.3894 -3.5882
H -1.4578 -3.2849 -0.2876
S 0.9645 -0.0054 2.5145

## CN[C@H]1CS[C@H]2CCO[C@@H](S(C)(=O)=O)[C@H]2C1, C10H19NO3S2

Rotational constants (GHz): 0.635, 0.313, 0.244

35
CN[C@H]1CS[C@H]2CCO[C@@H](S(C)(=O)=O)[C@H]2C1
C -2.2210 0.8027 -1.6996
C 0.3896 0.0006 0.7591
C -0.6815 -2.1427 1.5206
C 0.1001 0.9175 -1.6040
H -0.5795 -3.0231 2.1539
H -2.4134 -0.2444 0.1584
H -1.5770 -1.6064 1.8361
C -2.2430 -0.4829 -0.8913
N 0.6584 -0.7886 3.0271
H 1.1779 2.7268 -3.6942
H 1.8763 4.0070 -2.6627
H -2.1863 0.5753 -2.7726
H 1.4067 -1.3486 4.8896
C 1.1086 3.2407 -2.7399
O 2.6438 1.3752 -1.7419
O -1.0948 1.6094 -1.3608
H 1.4153 -1.8005 1.3182
H -3.0952 1.4177 -1.5026
H 1.2619 0.6364 0.9136
H -3.0681 -1.1126 -1.2247
C 1.2297 -1.7924 3.9126
H 2.1733 -2.2119 3.5414
H 0.1230 3.6666 -2.5789
C 0.2763 -0.3284 -0.7298
S -0.8697 -2.7940 -0.1510
H 1.1884 -0.8325 -1.0556
S 1.4460 2.1032 -1.4334
H 0.5282 -2.6135 4.0508
O 1.3353 2.8154 -0.1967
H 0.1559 0.6120 -2.6600
C 0.5310 -1.2302 1.6445
H 1.2352 0.0421 3.0494
H -0.4745 0.5799 1.0909
C -0.9233 -1.2329 -1.0602
H -0.8336 -1.5431 -2.1062

## CN[C@H]1CS[C@@H]2CCO[C@H](S(C)(=O)=O)[C@@H]2C1, C10H19NO3S2

Rotational constants (GHz): 0.649, 0.360, 0.265

35
CN[C@H]1CS[C@@H]2CCO[C@H](S(C)(=O)=O)[C@@H]2C1
H 2.4230 -0.8277 3.5373
C -0.8181 1.1966 -1.9200
H -1.9171 -3.0259 -0.3721
H 0.8979 0.6456 -2.8494
O -0.6711 -0.9699 1.9825
C -0.3322 -1.6263 -0.7848
H -0.1239 1.7595 0.0384
O 0.3265 1.7567 2.4450
C -1.5668 -2.0630 0.0009
C -0.5902 0.8962 -0.4317
C -1.5692 0.0563 -2.5911
C 0.5027 -0.6410 1.2894
H 2.1663 0.7651 4.3037
H -2.1164 -2.3695 2.0790
C 1.2296 2.5285 -2.1272
H -1.5568 0.7780 0.0626
H 2.0364 2.7412 -2.8253
H -1.4614 2.0816 -1.9702
H 1.2585 -0.1845 -0.6453
C 1.7118 -0.0256 3.7114
C 0.2758 -0.3414 -0.1947
H 1.6736 2.2739 -1.1582
H -2.5404 -0.0941 -2.1197
H 0.4187 -2.4197 -0.7137
H -2.3762 -1.3447 -0.1295
N 0.3740 1.4981 -2.6963
H 0.8028 -0.3850 4.1846
C -1.2309 -2.1804 1.4778
S -0.6306 -1.4917 -2.5659
H 1.2367 -1.4572 1.3734
H -1.7247 0.2783 -3.6455
S 1.2797 0.7241 2.1734
H -0.5168 -2.9981 1.6386
O 2.4792 1.0228 1.4429
H 0.6497 3.4433 -2.0005

## CN[C@H]1CS[C@@H]2CCO[C@@H](S(C)(=O)=O)[C@H]2C1, C10H19NO3S2

Rotational constants (GHz): 0.675, 0.321, 0.244

35
CN[C@H]1CS[C@@H]2CCO[C@@H](S(C)(=O)=O)[C@H]2C1
H 2.6519 -0.5074 1.0073
H -2.4499 0.1097 -0.4307
H -0.1922 0.5948 -3.3272
H 0.1516 2.9238 -1.3857
O -1.7457 -2.4482 -0.6568
H 1.0293 0.2417 4.7721
C -0.0853 -0.4948 1.0220
C 0.5123 2.0134 -1.8701
H -3.5603 -1.3051 -2.4851
N 1.0651 -1.0628 3.0749
C 0.8760 0.9848 -0.8095
H -2.5861 -2.5478 -3.3202
H -2.3464 -0.8155 -3.7088
H 0.3456 -1.3872 0.5624
S -1.3546 -1.5165 -1.6767
H 0.1830 -1.5332 3.2285
H 2.6292 -0.2839 4.2331
S 2.0876 1.7276 0.3085
H -0.9218 2.2061 -3.4764
C -0.5674 1.4577 -2.7724
H 2.9147 0.7164 2.2527
C 1.5935 -0.5993 4.3487
H 1.5812 -1.4204 5.0615
C 2.2196 0.3708 1.4887
C -1.5142 0.1664 -0.9900
H -1.0221 -0.8071 1.4911
H 1.3268 0.1098 -1.2821
C -2.5971 -1.5310 -2.9336
C -0.3760 0.5641 -0.0399
H 0.4498 0.9055 2.5624
C 0.8719 -0.0002 2.0981
O -0.0737 -1.6566 -2.3162
H 1.3878 2.2735 -2.4667
H -0.7505 1.4647 0.4605
O -1.7336 1.0862 -2.0244

## CN[C@H]1CS[C@H]2CN(C(=O)Cc3cnoc3)CC[C@]12/C=N/O, C14H20N4O3S

Rotational constants (GHz): 0.391, 0.197, 0.164

42
CN[C@H]1CS[C@H]2CN(C(=O)Cc3cnoc3)CC[C@]12/C=N/O
H 0.8657 -1.5184 2.3683
H 0.8637 0.0831 3.1214
C -2.4246 2.8912 0.9195
H 3.1538 -4.0978 0.6614
C 0.5721 -0.5859 -2.7034
C -3.0793 1.7268 1.1616
O 2.3927 -3.8801 0.1183
C 0.6207 -0.4666 2.2187
C -2.9678 0.8368 2.3632
O -2.7592 3.3842 -0.2820
O -0.9657 1.3194 3.5430
C -1.5006 0.6131 2.7014
C -0.6018 -0.3680 -0.3629
H -4.5298 0.7571 -0.2731
C 1.2397 -2.0537 -0.2998
N -0.8269 -0.3608 2.0241
S -1.0924 -0.9232 -2.0223
H 2.4618 -0.0854 1.1555
H -0.7845 0.7080 -0.3025
C -1.3239 -1.0032 0.8139
C 3.3570 0.6293 -2.9110
H 4.4405 0.5399 -2.9328
H -2.3979 -0.8783 0.7277
H 1.1587 1.1218 -1.5256
N 2.8458 -0.0326 -1.7206
C -3.8511 1.5561 -0.0204
C 0.9105 -0.5815 -0.2677
C 1.3956 0.0824 1.0180
H -3.4004 1.3149 3.2387
H 0.6297 -2.7254 -0.9022
N -3.6738 2.5256 -0.8796
H 2.9594 0.2343 -3.8528
H 1.2294 1.1596 0.9391
H 0.4778 0.0669 -3.5669
N 2.2475 -2.5018 0.3368
H 3.1382 -1.0014 -1.6973
H 1.0287 -1.5244 -3.0217
H -1.1159 -2.0750 0.8631
H 3.1097 1.6897 -2.8599
H -3.5032 -0.0950 2.1931
H -1.7128 3.4604 1.4920
C 1.4129 0.0579 -1.5743

## CN[C@H]1CS[C@H]2CN(C(=O)Cc3cnoc3)CC[C@@]12/C=N\O, C14H20N4O3S

Rotational constants (GHz): 0.354, 0.235, 0.208

42
CN[C@H]1CS[C@H]2CN(C(=O)Cc3cnoc3)CC[C@@]12/C=N\O
H -1.6388 0.8160 0.4201
C 2.1449 1.5302 -1.6278
C 0.5239 -0.5868 -3.1666
N -0.5763 -1.2562 -3.3869
C -1.0223 0.9190 -3.3831
C -0.1827 0.5119 2.7756
C -0.4347 -1.5780 1.4970
N 1.5462 1.6057 -0.4063
H -1.9418 -3.3424 2.8503
H 2.1929 1.7930 1.5579
O -1.5769 -0.2948 -3.5306
C -2.3448 -3.0216 1.8901
O -1.6707 2.1359 2.2771
H -0.4142 -2.1996 -0.5939
H 2.0249 1.9878 -3.6654
H -0.0143 -2.0050 2.4141
H -2.1365 2.7727 2.8232
H -2.0601 -3.7630 1.1355
H 0.0734 2.5977 0.6621
H 3.2705 0.8902 0.4768
C 0.0434 -0.1099 1.4177
C 0.1921 -2.3226 0.3055
C 0.3073 0.8219 -3.1454
H 1.4461 -1.1203 -3.0040
N -1.8746 -1.6717 1.6080
H 2.0290 -0.5095 2.1733
C 2.2321 1.0607 0.7457
H 0.8097 2.8528 -2.7273
C 1.5702 -0.2290 1.2226
H -3.4293 -3.0126 1.9691
H -0.3128 2.3339 -1.0301
S 1.8343 -1.5990 0.0436
N -0.8991 1.4614 3.2350
C 1.3099 1.8929 -2.8515
H 0.3760 0.0337 3.5762
H -2.3019 -1.3377 0.7530
C 0.1409 1.8791 -0.1562
C -0.5949 0.5971 0.2153
H -1.6945 1.7558 -3.4658
O 3.3029 1.1701 -1.7693
H 0.2952 -3.3855 0.5098
H -0.5447 -0.0740 -0.6440